Computed enthalpies of homolysis (isolated molecules, 298.15 K, machine-learned potential, ±1.9 kJ/mol):

CCC1CCC(OC)CC1

bond	radicals formed	enthalpy of homolysis (kJ/mol)
C-H	[CH2]CC1CCC(OC)CC1 + hydrogen atom, [H]	422.1
C-H	CCC1C[CH]C(OC)CC1 + hydrogen atom, [H]	415.5
C-H	CCC1[CH]CC(OC)CC1 + hydrogen atom, [H]	413.2
C-H	C[CH]C1CCC(OC)CC1 + hydrogen atom, [H]	412.7
C-H	CC[C]1CCC(OC)CC1 + hydrogen atom, [H]	407.7
C-H	[CH2]OC1CCC(CC)CC1 + hydrogen atom, [H]	398.0
C-H	CCC1CC[C](OC)CC1 + hydrogen atom, [H]	398.0
C-C	methyl radical, [CH3] + [CH2]C1CCC(OC)CC1	373.1
C-C	ethyl radical, [CH2]C + COC1CC[CH]CC1	367.8
C-O	CCC1CC[CH]CC1 + methoxy radical, C[O]	362.4
C-O	CCC1CCC([O])CC1 + methyl radical, [CH3]	348.4

NCNC(=O)CN

bond	radicals formed	enthalpy of homolysis (kJ/mol)
N-H	NC[N]C(=O)CN + hydrogen atom, [H]	457.8
N-H	[NH]CNC(=O)CN + hydrogen atom, [H]	427.9
N-H	[NH]CC(=O)NCN + hydrogen atom, [H]	417.2
C-N	[NH]CN + NC[C]=O	409.5
C-N	[CH2]N + [NH]C(=O)CN	392.8
C-H	N[CH]NC(=O)CN + hydrogen atom, [H]	391.2
C-H	N[CH]C(=O)NCN + hydrogen atom, [H]	364.2
C-N	[CH2]C(=O)NCN + amino radical, [NH2]	352.0
C-C	NCN[C]=O + [CH2]N	345.1
C-N	amino radical, [NH2] + [CH2]NC(=O)CN	344.8

N#CCC#COc1ccccc1

bond	radicals formed	enthalpy of homolysis (kJ/mol)
C-H	N#CCC#COc1[c]cccc1 + hydrogen atom, [H]	481.0
C-H	N#CCC#COc1cc[c]cc1 + hydrogen atom, [H]	476.0
C-H	N#CCC#COc1c[c]ccc1 + hydrogen atom, [H]	473.5
C-C	[CH2]C#N + [C]#COc1ccccc1	446.3
C-C	[C]#N + [CH2]C#COc1ccccc1	442.3
C-O	[C]#CCC#N + phenoxy radical, [O]c1ccccc1	391.5
C-H	N#C[CH]C#COc1ccccc1 + hydrogen atom, [H]	343.9
C-O	N#CCC#C[O] + phenyl radical, [c]1ccccc1	282.2

CC(C)CN(C)N=O

bond	radicals formed	enthalpy of homolysis (kJ/mol)
C-H	[CH2]C(C)CN(C)N=O + hydrogen atom, [H]	427.5
C-H	C[C](C)CN(C)N=O + hydrogen atom, [H]	406.4
C-H	CC(C)[CH]N(C)N=O + hydrogen atom, [H]	376.8
C-H	[CH2]N(CC(C)C)N=O + hydrogen atom, [H]	375.2
C-C	methyl radical, [CH3] + C[CH]CN(C)N=O	372.2
C-C	isopropyl radical, C[CH]C + [CH2]N(C)N=O	327.7
C-N	[CH2]C(C)C + C[N]N=O	294.7
C-N	CC(C)C[N]N=O + methyl radical, [CH3]	287.2
N-N	C[N]CC(C)C + [N]=O	193.5

C=CCNC=CS

bond	radicals formed	enthalpy of homolysis (kJ/mol)
C-H	[CH]=CCNC=CS + hydrogen atom, [H]	466.8
C-H	C=[C]CNC=CS + hydrogen atom, [H]	452.3
C-H	C=CCN[C]=CS + hydrogen atom, [H]	451.8
C-H	C=CCNC=[C]S + hydrogen atom, [H]	444.2
C-N	C=CC[NH] + [CH]=CS	426.5
C-C	vinyl radical, [CH]=C + [CH2]NC=CS	384.1
C-S	[CH]=CNCC=C + sulfanyl radical, [SH]	374.1
N-H	C=CC[N]C=CS + hydrogen atom, [H]	346.2
C-H	C=C[CH]NC=CS + hydrogen atom, [H]	326.0
S-H	C=CCNC=C[S] + hydrogen atom, [H]	290.9
C-N	allyl radical, [CH2]C=C + [NH]C=CS	210.4

COCC(N)=O

bond	radicals formed	enthalpy of homolysis (kJ/mol)
N-H	COCC([NH])=O + hydrogen atom, [H]	482.9
C-N	COC[C]=O + amino radical, [NH2]	422.2
C-H	[CH2]OCC(N)=O + hydrogen atom, [H]	406.1
C-H	CO[CH]C(N)=O + hydrogen atom, [H]	372.8
C-C	[CH2]OC + N[C]=O	354.6
C-O	methyl radical, [CH3] + NC(=O)C[O]	349.7
C-O	methoxy radical, C[O] + [CH2]C(N)=O	347.4